A distorted molecule, computed positions (Å) and forces (eV/Å, ±0.009). Atoms in the order of the SMILES, hydrogens last

NCc1cc(-c2ccc(F)cc2)n[nH]1

Energy above the relaxed shape: 0.456 eV

| atom | x (Å) | y (Å) | z (Å) | Fx (eV/Å) | Fy (eV/Å) | Fz (eV/Å) |
| --- | --- | --- | --- | --- | --- | --- |
| N1 | -4.222 | 1.447 | -0.718 | 1.710 | -0.604 | -1.232 |
| C2 | -3.566 | 0.145 | -0.700 | -0.483 | -0.967 | 1.750 |
| C3 | -2.072 | 0.286 | -0.537 | -2.529 | -1.893 | 0.494 |
| C4 | -1.131 | -0.522 | 0.038 | 0.401 | -1.436 | 1.038 |
| C5 | 0.090 | 0.125 | -0.199 | 0.098 | 1.249 | -0.425 |
| C6 | 1.452 | -0.208 | 0.204 | 0.415 | -0.955 | 0.544 |
| C7 | 1.655 | -1.346 | 1.057 | 2.315 | 2.489 | -1.971 |
| C8 | 2.948 | -1.721 | 1.397 | -0.145 | 1.068 | -0.038 |
| C9 | 4.026 | -0.919 | 0.993 | -0.682 | -1.051 | -0.048 |
| F10 | 5.273 | -1.254 | 1.324 | 0.301 | -0.248 | 0.344 |
| C11 | 3.847 | 0.141 | 0.167 | -0.431 | 2.010 | -1.222 |
| C12 | 2.558 | 0.534 | -0.245 | -0.232 | -0.979 | 0.907 |
| N13 | -0.123 | 1.274 | -0.877 | 0.262 | -0.355 | 0.142 |
| N14 | -1.452 | 1.293 | -1.057 | 1.490 | 1.942 | -0.941 |
| H15 | -5.158 | 1.402 | -1.009 | -1.190 | -0.114 | -0.217 |
| H16 | -4.138 | 1.863 | 0.163 | -0.152 | 0.776 | 1.357 |
| H17 | -3.931 | -0.511 | 0.163 | 0.458 | 0.683 | -0.976 |
| H18 | -3.828 | -0.410 | -1.593 | 0.133 | 0.077 | -0.318 |
| H19 | -1.268 | -1.452 | 0.611 | -0.126 | 0.693 | -0.554 |
| H20 | 0.837 | -1.882 | 1.351 | -1.812 | -1.390 | 0.845 |
| H21 | 3.095 | -2.545 | 2.039 | 0.347 | -0.799 | 0.504 |
| H22 | 4.678 | 0.758 | -0.190 | -0.094 | -0.504 | 0.333 |
| H23 | 2.389 | 1.407 | -0.858 | 0.127 | -0.080 | -0.076 |
| H24 | -1.888 | 2.062 | -1.512 | -0.180 | 0.389 | -0.243 |